## Computed bonds broken and formed (isolated molecules, 298.15 K, bond dissociation enthalpies in kcal/mol, ±0.6 kcal/mol)

Cc1cc2ccc(C(N)=O)cc2o1 + hydrogen bromide (Br) → bromomethane (CBr) + NC(=O)c1ccc2ccoc2c1: ΔH 11.3 kcal/mol
  broken: C-C in Cc1cc2ccc(C(N)=O)cc2o1 113.8, Br-H in hydrogen bromide (Br) 87.2
  formed: C-Br in bromomethane (CBr) 70.2, C-H in NC(=O)c1ccc2ccoc2c1 119.5

CC(=O)C1CC(O)OC1=O + ammonia (N) → CC(=O)C1CC(N)OC1=O + water (O): ΔH -1.8 kcal/mol
  broken: C-O in CC(=O)C1CC(O)OC1=O 103.1, N-H in ammonia (N) 107.2
  formed: C-N in CC(=O)C1CC(N)OC1=O 93.5, O-H in water (O) 118.6